**Calculated reaction enthalpies from bond strengths (gas phase, 298.15 K, bond dissociation enthalpies in kcal/mol, ±0.5 kcal/mol)**

O=P(O)(O)OC=CCCl + OO -> OOC=CCCl + O=P(O)(O)O
Broken: O-P in O=P(O)(O)OC=CCCl 88.2, O-O in OO 50.1
Formed: O-O in OOC=CCCl 20.1, P-O in O=P(O)(O)O 123.3
ΔH = 138.3 - 143.4 = -5.1 kcal/mol